Heats of reaction, calculated (gas phase, 298.15 K, machine-learned potential, ±3 kJ/mol)

reaction: ΔH (kJ/mol); Gibbs energy of reaction (kJ/mol)
CC(N)Cc1ccccc1 + ClCl -> CC(N)Cc1ccc(Cl)cc1 + Cl: -123.5; -121.7
CC(N)N(C)C + ClCl -> CN(C)C(N)CCl + Cl: -119.0; -116.6